# Computed length of the C-C bond by substituent (isolated molecules)

| substituent | molecule | length of the C-C bond (Å) |
| --- | --- | --- |
| trifluoromethyl | C#CCN(C)C(=O)CC(F)(F)F | 1.524 |
| acetoxy | C#CCN(C)C(=O)COC(C)=O | 1.529 |
| cyano | C#CCN(C)C(=O)CC#N | 1.532 |
| mercapto | C#CCN(C)C(=O)CS | 1.516 |
| methyl | C#CCN(C)C(=O)CC | 1.517 |